Reaction energies, computed (isolated molecules, 298.15 K, machine-learned potential, ±3 kJ/mol):

| reaction | type | reaction enthalpy (kJ/mol) | ΔG (kJ/mol) |
| --- | --- | --- | --- |
| COC1CCCC(C(C)(C)C)C1 + methane (C) = ethane (CC) + COC1CCCC(C(C)C)C1 | exchange of groups with methane | 17 | 10 |
| COC1CCCC(C(C)=O)C1 + water (O) = COC1CCCC(C(C)(O)O)C1 | hydration of the carbonyl group | -19 | 32 |
| COC1CCCC(C2CC2)C1 + hydrogen ([H][H]) = COC1CCCC(C(C)C)C1 | opening of the three-membered ring with hydrogen | -149 | -115 |
| COC1CCCC(C=O)C1 + water (O) = COC1CCCC(C(O)O)C1 | hydration of the carbonyl group | -29 | 17 |
| COC1CCCC(Cc2ccccc2)C1 + chlorine (ClCl) = COC1CC(Cl)CC(Cc2ccccc2)C1 + hydrogen chloride (Cl) | chlorination of a saturated carbon | -132 | -130 |